# Computed geometry and vibrations (isolated molecules, Å, at the energy minimum)

## C#CC/C(=C/C=C)C(=O)N(C)C, C10H13NO

25
C#CC/C(=C/C=C)C(=O)N(C)C C10H13NO
C 0.2091 3.5813 -0.3805
C 0.7517 2.6224 -0.8695
C 1.3809 1.4237 -1.4300
C 0.8784 0.1757 -0.7521
C 1.6900 -0.6523 -0.0779
C 1.2829 -1.8937 0.5582
C 2.1264 -2.6605 1.2599
C -0.5643 -0.1303 -1.0347
O -0.8992 -0.3321 -2.1955
N -1.4360 -0.1771 0.0039
C -1.1439 0.2780 1.3462
C -2.8253 -0.4845 -0.2685
H -0.2597 4.4378 0.0358
H 2.4632 1.4927 -1.3258
H 1.1448 1.3618 -2.4938
H 2.7414 -0.3934 -0.0019
H 0.2498 -2.1995 0.4440
H 1.7998 -3.5814 1.7191
H 3.1642 -2.3806 1.3839
H -0.1223 0.6330 1.4125
H -1.2875 -0.5318 2.0637
H -1.8148 1.0978 1.6091
H -3.1952 -1.1803 0.4845
H -3.4341 0.4212 -0.2359
H -2.9003 -0.9280 -1.2548

Frequencies (harmonic, cm-1): 40, 47, 72, 77, 88, 130, 136, 163, 212, 227, 245, 272, 328, 347, 359, 401, 420, 561, 566, 613, 642, 656, 678, 739, 807, 893, 926, 932, 948, 967, 1000, 1024, 1085, 1108, 1133, 1179, 1180, 1225, 1243, 1305, 1323, 1326, 1363, 1437, 1448, 1463, 1466, 1482, 1492, 1502, 1515, 1554, 1646, 1696, 1705, 2174, 3025, 3030, 3050, 3081, 3092, 3102, 3140, 3148, 3169, 3173, 3175, 3245, 3462
Zero-point energy: 541.0 kJ/mol
Entropy at 298.15 K (vibrations below 60 cm^-1 counted as 60): 494.6 J/(mol K)
Rotational constants (GHz): 1.016, 0.776, 0.588

## C#CC/C(=C/C=C)C(=O)OC(F)(F)F, C9H7F3O2

21
C#CC/C(=C/C=C)C(=O)OC(F)(F)F C9H7F3O2
C 2.9068 0.2655 2.3673
C 1.7611 0.3836 2.0141
C 0.3718 0.5250 1.5931
C 0.1014 0.0559 0.1765
C 1.0724 -0.4485 -0.6131
C 0.9800 -0.9427 -1.9733
C 2.0725 -1.4120 -2.5927
C -1.2895 0.1749 -0.3057
O -1.7356 -0.0985 -1.3794
O -2.0896 0.6855 0.7176
C -3.4185 0.8776 0.4605
F -3.6172 1.7495 -0.5136
F -4.0374 -0.2507 0.1576
F -3.9495 1.3619 1.5710
H 3.9132 0.1696 2.6914
H -0.2666 -0.0271 2.2843
H 0.0755 1.5707 1.6901
H 2.0624 -0.4977 -0.1725
H 0.0257 -0.9275 -2.4741
H 2.0278 -1.7862 -3.6044
H 3.0333 -1.4286 -2.0947

Frequencies (harmonic, cm-1): 18, 46, 81, 97, 114, 117, 119, 206, 213, 228, 312, 328, 364, 378, 397, 448, 455, 538, 567, 626, 649, 660, 663, 678, 735, 772, 865, 913, 919, 954, 975, 988, 997, 1041, 1100, 1167, 1224, 1252, 1258, 1266, 1288, 1318, 1334, 1397, 1460, 1472, 1635, 1684, 1823, 2182, 3051, 3085, 3148, 3157, 3232, 3252, 3463
Zero-point energy: 375.1 kJ/mol
Entropy at 298.15 K (vibrations below 60 cm^-1 counted as 60): 493.2 J/(mol K)
Rotational constants (GHz): 1.018, 0.400, 0.303

## C#CC/C(=C\C=C)C(=O)OC(F)(F)F, C9H7F3O2

21
C#CC/C(=C\C=C)C(=O)OC(F)(F)F C9H7F3O2
C -3.2411 1.0509 -1.0064
C -2.4840 0.8050 -0.1023
C -1.5407 0.5091 0.9766
C -0.2278 -0.0259 0.4526
C 0.7260 0.7450 -0.1046
C 0.6179 2.1770 -0.2940
C 1.6227 2.8975 -0.8099
C -0.0549 -1.4836 0.5828
O -0.8245 -2.2332 1.1079
O 1.1352 -1.9119 0.0111
C 1.4311 -3.2446 0.0718
F 2.5983 -3.3956 -0.5327
F 0.5350 -3.9863 -0.5555
F 1.5458 -3.6751 1.3171
H -3.9157 1.2571 -1.7996
H -1.3647 1.4120 1.5613
H -1.9794 -0.2311 1.6433
H 1.6405 0.2779 -0.4450
H -0.3089 2.6644 -0.0222
H 1.5362 3.9640 -0.9522
H 2.5529 2.4276 -1.1002

Frequencies (harmonic, cm-1): 22, 32, 48, 94, 95, 116, 149, 184, 204, 266, 294, 335, 361, 385, 406, 438, 463, 558, 575, 628, 650, 657, 663, 674, 745, 783, 873, 890, 941, 944, 959, 965, 1000, 1020, 1079, 1178, 1222, 1250, 1266, 1281, 1304, 1326, 1334, 1400, 1462, 1483, 1640, 1688, 1813, 2179, 3064, 3116, 3151, 3183, 3194, 3249, 3463
Zero-point energy: 375.3 kJ/mol
Entropy at 298.15 K (vibrations below 60 cm^-1 counted as 60): 495.4 J/(mol K)
Rotational constants (GHz): 1.033, 0.392, 0.318

## C#CC/C(=C/C=C)C(=O)c1ccc(C#N)cc1, C15H11NO

28
C#CC/C(=C/C=C)C(=O)c1ccc(C#N)cc1 C15H11NO
C -3.3619 3.7430 -0.1512
C -2.9696 2.7309 0.3720
C -2.4892 1.5081 1.0031
C -1.5460 0.6872 0.1505
C -1.2394 1.0033 -1.1200
C -0.4495 0.2186 -2.0545
C -0.1934 0.6489 -3.2966
C -1.1149 -0.5723 0.8287
O -1.9339 -1.2353 1.4395
C 0.3229 -0.9856 0.8275
C 0.6252 -2.3101 1.1504
C 1.9425 -2.7312 1.2081
C 2.9697 -1.8150 0.9616
C 4.3369 -2.2457 1.0280
N 5.4393 -2.5964 1.0829
C 2.6759 -0.4862 0.6542
C 1.3519 -0.0771 0.5811
H -3.7208 4.6354 -0.6002
H -3.3342 0.8727 1.2741
H -1.9939 1.7609 1.9442
H -1.6615 1.9210 -1.5165
H -0.0744 -0.7469 -1.7424
H 0.3835 0.0549 -3.9892
H -0.5626 1.6054 -3.6424
H -0.1865 -2.9930 1.3552
H 2.1866 -3.7557 1.4465
H 3.4795 0.2119 0.4724
H 1.1178 0.9482 0.3332

Frequencies (harmonic, cm-1): 23, 42, 56, 71, 89, 105, 132, 146, 182, 210, 230, 244, 279, 323, 338, 374, 404, 409, 412, 490, 545, 549, 568, 619, 646, 652, 661, 672, 708, 720, 776, 799, 862, 868, 899, 919, 942, 975, 986, 991, 1002, 1010, 1024, 1039, 1124, 1127, 1194, 1208, 1218, 1237, 1276, 1315, 1324, 1332, 1338, 1398, 1434, 1460, 1472, 1539, 1606, 1638, 1654, 1692, 1708, 2180, 2281, 3036, 3078, 3149, 3152, 3184, 3201, 3205, 3215, 3218, 3247, 3462
Zero-point energy: 555.6 kJ/mol
Entropy at 298.15 K (vibrations below 60 cm^-1 counted as 60): 537.2 J/(mol K)
Rotational constants (GHz): 0.926, 0.239, 0.217

## C#CC/C(=C\C=C)C(=O)c1ccc(C#N)cc1, C15H11NO

28
C#CC/C(=C\C=C)C(=O)c1ccc(C#N)cc1 C15H11NO
C 3.6305 -1.4399 1.8805
C 3.3627 -0.7892 0.9021
C 3.0012 -0.0144 -0.2853
C 1.5038 0.0155 -0.4920
C 0.8141 -1.0036 -1.0424
C 1.3880 -2.2643 -1.4697
C 0.6528 -3.2171 -2.0587
C 0.8261 1.2912 -0.1456
O 1.4453 2.3409 -0.1373
C -0.6322 1.2983 0.1967
C -1.3840 2.4177 -0.1637
C -2.7228 2.5015 0.1798
C -3.3113 1.4688 0.9150
C -4.6966 1.5526 1.2796
N -5.8152 1.6190 1.5714
C -2.5599 0.3591 1.3023
C -1.2245 0.2733 0.9347
H 3.8767 -2.0036 2.7456
H 3.3491 1.0118 -0.1755
H 3.4988 -0.4347 -1.1591
H -0.2526 -0.8899 -1.1973
H 2.4399 -2.4374 -1.2838
H -0.4030 -3.0708 -2.2457
H 1.0885 -4.1562 -2.3642
H -0.9022 3.2167 -0.7082
H -3.3149 3.3580 -0.1068
H -3.0219 -0.4235 1.8860
H -0.6366 -0.5798 1.2415

Frequencies (harmonic, cm-1): 19, 34, 46, 60, 84, 105, 131, 151, 183, 198, 251, 267, 280, 328, 359, 375, 398, 411, 420, 526, 540, 545, 560, 596, 646, 652, 655, 680, 713, 739, 779, 812, 863, 872, 897, 938, 952, 960, 979, 988, 999, 1000, 1020, 1040, 1123, 1128, 1197, 1213, 1219, 1243, 1297, 1315, 1320, 1330, 1336, 1392, 1433, 1460, 1490, 1541, 1605, 1635, 1656, 1683, 1702, 2175, 2282, 3063, 3112, 3149, 3163, 3184, 3198, 3203, 3214, 3217, 3248, 3463
Zero-point energy: 556.5 kJ/mol
Entropy at 298.15 K (vibrations below 60 cm^-1 counted as 60): 537.6 J/(mol K)
Rotational constants (GHz): 0.821, 0.240, 0.217

## C#CC/C(=C/C=C)C(=O)c1ccc(F)cc1, C14H11FO

27
C#CC/C(=C/C=C)C(=O)c1ccc(F)cc1 C14H11FO
C -1.6515 4.4404 0.8063
C -1.7593 3.2512 0.9693
C -1.8844 1.8112 1.1568
C -0.6307 1.0230 0.8477
C 0.5386 1.5984 0.5199
C 1.8146 0.9297 0.3253
C 2.9183 1.5990 -0.0311
C -0.8070 -0.4448 1.0841
O -1.3479 -0.8181 2.1105
C -0.3894 -1.4304 0.0483
C -0.2982 -2.7755 0.4157
C 0.0482 -3.7384 -0.5179
C 0.2809 -3.3347 -1.8234
F 0.6099 -4.2619 -2.7322
C 0.1860 -2.0150 -2.2252
C -0.1465 -1.0586 -1.2744
H -1.5708 5.4902 0.6715
H -2.1699 1.5934 2.1875
H -2.7045 1.4398 0.5367
H 0.5529 2.6797 0.4299
H 1.8724 -0.1384 0.4882
H 2.8935 2.6684 -0.1945
H 3.8638 1.0946 -0.1625
H -0.5047 -3.0468 1.4409
H 0.1346 -4.7826 -0.2574
H 0.3708 -1.7534 -3.2560
H -0.2198 -0.0204 -1.5640

Frequencies (harmonic, cm-1): 24, 44, 57, 81, 104, 109, 155, 168, 222, 234, 270, 297, 324, 347, 380, 405, 422, 427, 484, 523, 598, 619, 643, 644, 658, 674, 706, 733, 776, 835, 837, 866, 898, 918, 937, 974, 977, 988, 995, 1009, 1024, 1032, 1113, 1126, 1173, 1208, 1236, 1269, 1277, 1319, 1323, 1329, 1337, 1397, 1441, 1460, 1472, 1546, 1636, 1640, 1650, 1694, 1707, 2179, 3035, 3076, 3148, 3150, 3182, 3203, 3207, 3220, 3221, 3245, 3462
Zero-point energy: 538.9 kJ/mol
Entropy at 298.15 K (vibrations below 60 cm^-1 counted as 60): 516.0 J/(mol K)
Rotational constants (GHz): 0.940, 0.286, 0.256